**Bond lengths and angles (computed, gas phase, atoms numbered as in the SMILES, hydrogens last)**

**O=S(=O)(N[C@@H]1CCCCS1)[C@@H]1CCCCNC1**

| bond | length (Å) |
| --- | --- |
| O1=S2 | 1.432 |
| S2=O3 | 1.432 |
| S2-N4 | 1.651 |
| N4-C5 | 1.475 |
| C5-C6 | 1.524 |
| C6-C7 | 1.525 |
| C7-C8 | 1.525 |
| C8-C9 | 1.520 |
| C9-S10 | 1.811 |
| S2-C11 | 1.782 |
| C11-C12 | 1.529 |
| C12-C13 | 1.537 |
| C13-C14 | 1.525 |
| C14-C15 | 1.526 |
| C15-N16 | 1.460 |
| N16-C17 | 1.445 |
| S10-C5 | 1.805 |
| C17-C11 | 1.564 |

| angle | value (degrees) |
| --- | --- |
| O1-S2-O3 | 120.8 |
| O1-S2-N4 | 109.0 |
| O1-S2-C11 | 108.1 |
| O3-S2-N4 | 106.1 |
| O3-S2-C11 | 107.8 |
| N4-S2-C11 | 103.7 |
| S2-N4-C5 | 119.1 |
| N4-C5-C6 | 111.7 |
| N4-C5-S10 | 108.2 |
| C6-C5-S10 | 112.2 |
| C5-C6-C7 | 113.8 |
| C6-C7-C8 | 112.8 |
| C7-C8-C9 | 111.8 |
| C8-C9-S10 | 112.3 |

**O=C(O)COC(=O)CC(F)F**

| bond | length (Å) |
| --- | --- |
| O1=C2 | 1.198 |
| C2-O3 | 1.343 |
| C2-C4 | 1.512 |
| C4-O5 | 1.415 |
| O5-C6 | 1.348 |
| C6=O7 | 1.201 |
| C6-C8 | 1.502 |
| C8-C9 | 1.505 |
| C9-F10 | 1.358 |
| C9-F11 | 1.358 |

| angle | value (degrees) |
| --- | --- |
| O1-C2-O3 | 124.4 |
| O1-C2-C4 | 125.5 |
| O3-C2-C4 | 110.1 |
| C2-C4-O5 | 110.6 |
| C4-O5-C6 | 114.1 |
| O5-C6-O7 | 123.7 |
| O5-C6-C8 | 110.9 |
| O7-C6-C8 | 125.4 |
| C6-C8-C9 | 111.3 |
| C8-C9-F10 | 109.1 |
| C8-C9-F11 | 109.6 |
| F10-C9-F11 | 107.1 |

**O=C(O)C/C=C/[C@@H]1C[C@H]1c1ccco1**

| bond | length (Å) |
| --- | --- |
| O1=C2 | 1.202 |
| C2-O3 | 1.350 |
| C2-C4 | 1.507 |
| C4-C5 | 1.494 |
| C5=C6 | 1.333 |
| C6-C7 | 1.479 |
| C7-C8 | 1.496 |
| C8-C9 | 1.508 |
| C9-C10 | 1.463 |
| C10:C11 | 1.358 |
| C11:C12 | 1.434 |
| C12:C13 | 1.353 |
| C13:O14 | 1.364 |
| C9-C7 | 1.520 |
| O14:C10 | 1.363 |

| angle | value (degrees) |
| --- | --- |
| O1-C2-O3 | 122.6 |
| O1-C2-C4 | 126.0 |
| O3-C2-C4 | 111.3 |
| C2-C4-C5 | 112.4 |
| C4-C5-C6 | 123.4 |
| C5-C6-C7 | 125.2 |
| C6-C7-C8 | 121.9 |
| C6-C7-C9 | 118.8 |
| C8-C7-C9 | 60.0 |
| C7-C8-C9 | 60.8 |
| C8-C9-C10 | 120.7 |
| C8-C9-C7 | 59.2 |
| C10-C9-C7 | 120.4 |
| C9-C10-C11 | 132.8 |

**CN(Cc1ccc(C#N)cc1)C(=O)CBr**

| bond | length (Å) |
| --- | --- |
| C1-N2 | 1.450 |
| N2-C3 | 1.458 |
| C3-C4 | 1.508 |
| C4:C5 | 1.398 |
| C5:C6 | 1.385 |
| C6:C7 | 1.398 |
| C7-C8 | 1.435 |
| C8#N9 | 1.158 |
| C7:C10 | 1.394 |
| C10:C11 | 1.389 |
| N2-C12 | 1.359 |
| C12=O13 | 1.222 |
| C12-C14 | 1.513 |
| C14-Br15 | 1.945 |
| C11:C4 | 1.392 |

| angle | value (degrees) |
| --- | --- |
| C1-N2-C3 | 115.5 |
| C1-N2-C12 | 125.2 |
| C3-N2-C12 | 117.7 |
| N2-C3-C4 | 111.9 |
| C3-C4-C5 | 119.6 |
| C3-C4-C11 | 121.0 |
| C5-C4-C11 | 119.3 |
| C4-C5-C6 | 120.4 |
| C5-C6-C7 | 119.8 |
| C6-C7-C8 | 119.9 |
| C6-C7-C10 | 120.3 |
| C8-C7-C10 | 119.9 |
| C7-C8-N9 | 179.9 |
| C7-C10-C11 | 119.5 |

**CCCCO[C@@H]1NCCc2nsnc2[C@H]1Cl**

| bond | length (Å) |
| --- | --- |
| C1-C2 | 1.523 |
| C2-C3 | 1.526 |
| C3-C4 | 1.513 |
| C4-O5 | 1.418 |
| O5-C6 | 1.416 |
| C6-N7 | 1.433 |
| N7-C8 | 1.458 |
| C8-C9 | 1.526 |
| C9-C10 | 1.494 |
| C10:N11 | 1.321 |
| N11:S12 | 1.630 |
| S12:N13 | 1.627 |
| N13:C14 | 1.320 |
| C14-C15 | 1.493 |
| C15-Cl16 | 1.789 |
| C15-C6 | 1.531 |
| C14:C10 | 1.428 |

| angle | value (degrees) |
| --- | --- |
| C1-C2-C3 | 113.5 |
| C2-C3-C4 | 113.9 |
| C3-C4-O5 | 108.2 |
| C4-O5-C6 | 113.6 |
| O5-C6-N7 | 115.6 |
| O5-C6-C15 | 103.0 |
| N7-C6-C15 | 114.5 |
| C6-N7-C8 | 118.4 |
| N7-C8-C9 | 112.4 |
| C8-C9-C10 | 112.6 |
| C9-C10-N11 | 121.5 |
| C9-C10-C14 | 125.7 |
| N11-C10-C14 | 112.9 |
| C10-N11-S12 | 107.4 |

**NNc1cc2ccnnc2c(C(F)(F)F)c1[N+](=O)[O-]**

| bond | length (Å) |
| --- | --- |
| N1-N2 | 1.409 |
| N2-C3 | 1.384 |
| C3:C4 | 1.372 |
| C4:C5 | 1.410 |
| C5:C6 | 1.405 |
| C6:C7 | 1.368 |
| C7:N8 | 1.359 |
| N8:N9 | 1.300 |
| N9:C10 | 1.360 |
| C10:C11 | 1.430 |
| C11-C12 | 1.517 |
| C12-F13 | 1.329 |
| C12-F14 | 1.338 |
| C12-F15 | 1.328 |
| C11:C16 | 1.366 |
| C16-N17 | 1.472 |
| N17=O18 | 1.213 |
| N17-O19 | 1.226 |
| C16:C3 | 1.431 |
| C10:C5 | 1.411 |

| angle | value (degrees) |
| --- | --- |
| N1-N2-C3 | 115.7 |
| N2-C3-C4 | 123.5 |
| N2-C3-C16 | 118.2 |
| C4-C3-C16 | 118.2 |
| C3-C4-C5 | 120.1 |
| C4-C5-C6 | 123.5 |
| C4-C5-C10 | 121.0 |
| C6-C5-C10 | 115.5 |
| C5-C6-C7 | 117.8 |
| C6-C7-N8 | 123.8 |
| C7-N8-N9 | 119.6 |
| N8-N9-C10 | 120.1 |
| N9-C10-C11 | 117.6 |
| N9-C10-C5 | 123.2 |